Calculated geometry (gas phase, Å, at the energy minimum)

**C=CC[C@@H]1CC[C@@H](OC(F)(F)F)C1, C9H13F3O**

Rotational constants (GHz): 1.279, 0.425, 0.354

26
C=CC[C@@H]1CC[C@@H](OC(F)(F)F)C1
H 1.143 2.798 -0.089
C 1.909 0.191 0.496
O -0.636 -1.816 1.470
C 0.538 2.051 -0.611
C -0.835 2.597 -0.847
F -2.381 -2.709 2.365
F -2.405 -2.390 0.233
H -1.411 2.848 0.039
F -1.177 -3.937 1.066
H 2.411 -1.947 0.593
C 0.264 -1.621 0.342
H -1.249 -0.321 -0.548
H -2.388 3.159 -2.157
H 2.492 0.209 -0.429
C -1.388 2.768 -2.047
H -0.846 2.524 -2.952
H 2.463 0.756 1.244
H 0.280 -2.543 -0.235
C -1.623 -2.690 1.281
H 0.232 -0.509 -1.487
H 1.024 1.857 -1.571
C 1.639 -1.258 0.929
C 0.523 0.769 0.212
H 0.017 0.961 1.164
H 1.574 -1.339 2.012
C -0.169 -0.408 -0.473

**C=CC[C@@H]1CC[C@H](OC(F)(F)F)C1, C9H13F3O**

Rotational constants (GHz): 1.135, 0.512, 0.408

26
C=CC[C@@H]1CC[C@H](OC(F)(F)F)C1
H -1.604 0.025 1.356
C -1.594 2.031 -2.309
H 0.673 -0.536 2.870
H -1.295 -0.255 -0.346
H 2.036 1.210 1.794
H -1.280 3.221 -0.623
F 0.732 -3.288 -1.798
F 0.046 -4.011 0.112
H -1.258 1.211 -2.931
H -2.500 2.541 -2.605
C 1.106 -0.774 1.897
C -0.813 -0.116 0.619
O 0.670 -1.893 -0.155
C 0.339 1.731 -0.745
H 0.653 0.970 -1.464
H 1.145 2.469 -0.682
C 0.071 -2.947 -0.705
H 1.921 -1.480 2.043
H -0.195 1.836 1.324
C 0.173 1.078 0.628
C 1.502 0.504 1.161
H 2.153 0.252 0.323
C -0.911 2.396 -1.225
H -0.574 -2.127 1.490
C 0.007 -1.337 1.017
F -1.204 -2.710 -1.045

**C=CC[C@@H]1CC[C@@H](OC)C1, C9H16O**

Rotational constants (GHz): 2.024, 0.786, 0.614

26
C=CC[C@@H]1CC[C@@H](OC)C1
C -0.542 -1.933 0.097
H 1.573 -2.439 0.083
H -3.156 2.335 -0.270
H 1.472 -0.404 2.119
H -1.337 -1.994 0.846
H -2.471 3.315 -1.679
H 2.505 1.741 0.621
H 0.098 -0.540 -1.401
C 0.095 0.298 0.569
C -1.910 1.285 -1.606
H -2.598 -0.020 -0.070
C -0.562 -0.539 -0.527
H 0.415 1.285 0.238
H -0.624 0.439 1.382
C -1.945 -0.058 -0.948
H -1.301 1.362 -2.502
H 4.011 0.945 0.130
C 3.120 0.845 0.743
C 0.835 -2.020 0.765
C 1.261 -0.568 1.057
H 3.413 0.766 1.795
H 0.830 -2.633 1.664
H -0.712 -2.729 -0.628
H -2.377 -0.789 -1.638
C -2.544 2.369 -1.162
O 2.452 -0.320 0.320

**C=CC[C@@H]1CC[C@@H](P(C)C)C1, C10H19P**

Rotational constants (GHz): 2.591, 0.396, 0.363

30
C=CC[C@@H]1CC[C@@H](P(C)C)C1
H 4.591 -1.334 0.696
P -2.603 0.663 -0.441
C -3.572 0.055 0.998
H -3.348 0.621 1.905
H -4.636 0.141 0.781
H 1.849 0.836 0.580
H -2.790 2.830 0.709
H -4.029 2.625 -0.545
C -0.917 0.644 0.296
H 3.004 -2.276 -1.746
C -0.365 -0.797 0.444
C 0.926 -0.850 -0.388
H -0.963 1.124 1.278
H 1.461 -2.841 0.200
C 1.940 -1.859 0.139
C 1.405 0.599 -0.392
C 0.111 1.384 -0.586
H 0.665 -1.118 -1.418
C 4.397 -1.660 -0.318
H -0.136 -1.005 1.491
H 2.154 0.801 -1.157
C -2.981 2.456 -0.298
C 3.161 -1.955 -0.720
H -3.351 -0.997 1.173
H -2.375 3.018 -1.007
H 2.229 -1.579 1.156
H 0.197 2.437 -0.324
H -0.189 1.329 -1.637
H -1.079 -1.556 0.116
H 5.242 -1.738 -0.986